**Conformers, computed (gas phase, atoms numbered as in the SMILES, hydrogens last, ±0.1 kcal/mol)**

CS(=O)(=O)/C=C/C=C/c1ccncc1:

| conformer | shape | relative energy (kcal/mol) |
| --- | --- | --- |
| 1 | C1-S2-C5-C6 112°; C5-C6-C7-C8 180°; C7-C8-C9-C10 4° | 0.00 |
| 2 | C1-S2-C5-C6 -112°; C5-C6-C7-C8 -179°; C7-C8-C9-C10 10° | 0.02 |
| 3 | C1-S2-C5-C6 115°; C5-C6-C7-C8 -29°; C7-C8-C9-C10 -10° | 2.98 |

CS(=O)(=O)/C=C/C=C\c1ccncc1:

| conformer | shape | relative energy (kcal/mol) |
| --- | --- | --- |
| 1 | C1-S2-C5-C6 111°; C5-C6-C7-C8 -173°; C7-C8-C9-C10 38° | 0.00 |
| 2 | C1-S2-C5-C6 114°; C5-C6-C7-C8 43°; C7-C8-C9-C10 50° | 3.30 |
| 3 | C1-S2-C5-C6 114°; C5-C6-C7-C8 46°; C7-C8-C9-C10 -136° | 3.32 |

CS(=O)(=O)/C=C\C=C\c1ccncc1:

| conformer | shape | relative energy (kcal/mol) |
| --- | --- | --- |
| 1 | C1-S2-C5-C6 100°; C5-C6-C7-C8 -178°; C7-C8-C9-C10 4° | 0.00 |
| 2 | C1-S2-C5-C6 -105°; C5-C6-C7-C8 179°; C7-C8-C9-C10 172° | 0.01 |
| 3 | C1-S2-C5-C6 -54°; C5-C6-C7-C8 -37°; C7-C8-C9-C10 168° | 4.59 |
| 4 | C1-S2-C5-C6 -55°; C5-C6-C7-C8 -36°; C7-C8-C9-C10 14° | 4.65 |